## Computed conformers (gas phase, atoms numbered as in the SMILES, hydrogens last, from a machine-learned potential, ±0.4 kJ/mol)

### NCc1cc(C(=O)O)cc(C(F)(F)F)c1

conformer: shape | energy above the lowest (kJ/mol)
1: H16-N1-C2-C3 -71°; N1-C2-C3-C4 146°; C4-C5-C6-O7 -1°; C5-C6-O8-H21 -180°; C9-C10-C11-F12 151° | 0.00
2: H16-N1-C2-C3 171°; N1-C2-C3-C4 147°; C4-C5-C6-O7 180°; C5-C6-O8-H21 -180°; C9-C10-C11-F12 27° | 1.06
3: H16-N1-C2-C3 58°; N1-C2-C3-C4 89°; C4-C5-C6-O7 -1°; C5-C6-O8-H21 180°; C9-C10-C11-F12 -34° | 2.67
4: H16-N1-C2-C3 60°; N1-C2-C3-C4 87°; C4-C5-C6-O7 180°; C5-C6-O8-H21 180°; C9-C10-C11-F12 155° | 3.55
5: H16-N1-C2-C3 -73°; N1-C2-C3-C4 -32°; C4-C5-C6-O7 173°; C5-C6-O8-H21 -2°; C9-C10-C11-F12 -151° | 25.23

### NCc1cc(C(=O)O)cc([N+](=O)[O-])c1

1: H15-N1-C2-C3 -170°; N1-C2-C3-C4 -148°; C4-C5-C6-O7 0°; C5-C6-O8-H20 -180°; C9-C10-N11-O12 -2° | 0.00
2: H15-N1-C2-C3 59°; N1-C2-C3-C4 89°; C4-C5-C6-O7 0°; C5-C6-O8-H20 180°; C9-C10-N11-O12 2° | 2.60
3: H15-N1-C2-C3 -62°; N1-C2-C3-C4 -105°; C4-C5-C6-O7 0°; C5-C6-O8-H20 -180°; C9-C10-N11-O12 1° | 2.90
4: H15-N1-C2-C3 -59°; N1-C2-C3-C4 89°; C4-C5-C6-O7 179°; C5-C6-O8-H20 180°; C9-C10-N11-O12 2° | 4.09
5: H15-N1-C2-C3 -73°; N1-C2-C3-C4 -31°; C4-C5-C6-O7 171°; C5-C6-O8-H20 -3°; C9-C10-N11-O12 0° | 26.30

### NCc1cc(C(N)=O)cc(-c2ccccc2)c1

1: H18-N1-C2-C3 67°; N1-C2-C3-C4 47°; C4-C5-C6-N7 -19°; C5-C6-N7-H23 -19°; C9-C10-C11-C12 -142° | 0.00
2: H18-N1-C2-C3 -59°; N1-C2-C3-C4 86°; C4-C5-C6-N7 159°; C5-C6-N7-H23 -172°; C9-C10-C11-C12 140° | 1.75
3: H18-N1-C2-C3 -58°; N1-C2-C3-C4 83°; C4-C5-C6-N7 20°; C5-C6-N7-H23 22°; C9-C10-C11-C12 143° | 2.50
4: H18-N1-C2-C3 -60°; N1-C2-C3-C4 -103°; C4-C5-C6-N7 20°; C5-C6-N7-H23 172°; C9-C10-C11-C12 -38° | 3.51

### NCc1cc(Cl)cc(Br)c1

1: H11-N1-C2-C3 -70°; N1-C2-C3-C4 148° | 0.00
2: H11-N1-C2-C3 -59°; N1-C2-C3-C4 89° | 1.34

### NCc1cc(N)cc(C=O)c1

1: H12-N1-C2-C3 174°; N1-C2-C3-C4 -33°; C4-C5-N6-H17 -157°; C7-C8-C9-O10 -1° | 0.00
2: H12-N1-C2-C3 57°; N1-C2-C3-C4 88°; C4-C5-N6-H17 159°; C7-C8-C9-O10 0° | 1.70
3: H12-N1-C2-C3 174°; N1-C2-C3-C4 152°; C4-C5-N6-H17 -25°; C7-C8-C9-O10 -179° | 5.45

### NCc1cc(N)cc(CN)c1

1: H12-N1-C2-C3 -58°; N1-C2-C3-C4 -89°; C4-C5-N6-H17 -158°; C7-C8-C9-N10 36°; C8-C9-N10-H22 -177° | 0.00
2: H12-N1-C2-C3 57°; N1-C2-C3-C4 -88°; C4-C5-N6-H17 -156°; C7-C8-C9-N10 87°; C8-C9-N10-H22 -58° | 0.33
3: H12-N1-C2-C3 -57°; N1-C2-C3-C4 88°; C4-C5-N6-H17 156°; C7-C8-C9-N10 89°; C8-C9-N10-H22 58° | 0.37
4: H12-N1-C2-C3 65°; N1-C2-C3-C4 35°; C4-C5-N6-H17 27°; C7-C8-C9-N10 -34°; C8-C9-N10-H22 -65° | 0.37
5: H12-N1-C2-C3 177°; N1-C2-C3-C4 -35°; C4-C5-N6-H17 -155°; C7-C8-C9-N10 137°; C8-C9-N10-H22 -63° | 1.37